Conformers (computed, gas phase, atoms numbered as in the SMILES, hydrogens last, machine-learned potential, ±0.4 kJ/mol)

[N-]=[N+]=CC(=O)Cc1ccc(F)cc1:

conformer	shape	ΔE (kJ/mol)
1	N2-C3-C4-O5 1°; C3-C4-C6-C7 82°; C4-C6-C7-C8 61°	0.0
2	N2-C3-C4-O5 -1°; C3-C4-C6-C7 -70°; C4-C6-C7-C8 -59°	0.1
3	N2-C3-C4-O5 180°; C3-C4-C6-C7 79°; C4-C6-C7-C8 -120°	2.6
4	N2-C3-C4-O5 180°; C3-C4-C6-C7 -180°; C4-C6-C7-C8 -85°	9.6
5	N2-C3-C4-O5 -180°; C3-C4-C6-C7 -149°; C4-C6-C7-C8 112°	9.8

Nc1ccc(C/C(O)=C/Cc2ccccc2)cc1:

conformer	shape	ΔE (kJ/mol)
1	H19-N1-C2-C3 -27°; C4-C5-C6-C7 -60°; C5-C6-C7-O8 -55°; C6-C7-O8-H25 19°; C7-C9-C10-C11 106°	0.0
2	H19-N1-C2-C3 156°; C4-C5-C6-C7 -116°; C5-C6-C7-O8 55°; C6-C7-O8-H25 -19°; C7-C9-C10-C11 -108°	0.1
3	H19-N1-C2-C3 26°; C4-C5-C6-C7 51°; C5-C6-C7-O8 57°; C6-C7-O8-H25 -16°; C7-C9-C10-C11 -102°	0.4
4	H19-N1-C2-C3 157°; C4-C5-C6-C7 114°; C5-C6-C7-O8 -53°; C6-C7-O8-H25 24°; C7-C9-C10-C11 -102°	1.2
5	H19-N1-C2-C3 27°; C4-C5-C6-C7 -87°; C5-C6-C7-O8 176°; C6-C7-O8-H25 168°; C7-C9-C10-C11 47°	2.0

Nc1ccc(C/C(O)=C\Cc2ccccc2)cc1:

conformer	shape	ΔE (kJ/mol)
1	H19-N1-C2-C3 27°; C4-C5-C6-C7 123°; C5-C6-C7-O8 98°; C6-C7-O8-H25 -175°; C7-C9-C10-C11 117°	0.0
2	H19-N1-C2-C3 157°; C4-C5-C6-C7 56°; C5-C6-C7-O8 -96°; C6-C7-O8-H25 176°; C7-C9-C10-C11 -114°	0.0
3	H19-N1-C2-C3 -156°; C4-C5-C6-C7 -132°; C5-C6-C7-O8 -102°; C6-C7-O8-H25 177°; C7-C9-C10-C11 -117°	0.4
4	H19-N1-C2-C3 -156°; C4-C5-C6-C7 -79°; C5-C6-C7-O8 -57°; C6-C7-O8-H25 26°; C7-C9-C10-C11 -71°	1.3
5	H19-N1-C2-C3 27°; C4-C5-C6-C7 118°; C5-C6-C7-O8 -57°; C6-C7-O8-H25 25°; C7-C9-C10-C11 -107°	4.4

C[C@]1(NC[C@H]2C[C@H](CO)C[C@H]2C#N)CCC[C@H]2CC[C@@H](C#N)[C@@H]2C1:

conformer	shape	ΔE (kJ/mol)
1	C1-C2-N3-C4 177°; C2-N3-C4-C5 -127°; N3-C4-C5-C6 -178°; C6-C7-C8-O9 61°; C7-C8-O9-H37 -96°; hydrogen bond O9-H···N22 2.06 Å	0.0
2	C1-C2-N3-C4 166°; C2-N3-C4-C5 169°; N3-C4-C5-C6 180°; C6-C7-C8-O9 -55°; C7-C8-O9-H37 -79°	9.9
3	C1-C2-N3-C4 -74°; C2-N3-C4-C5 -174°; N3-C4-C5-C6 66°; C6-C7-C8-O9 67°; C7-C8-O9-H37 -170°	17.4
4	C1-C2-N3-C4 -152°; C2-N3-C4-C5 -81°; N3-C4-C5-C6 93°; C6-C7-C8-O9 68°; C7-C8-O9-H37 -147°; hydrogen bond O9-H···N22 2.11 Å	23.5
5	C1-C2-N3-C4 -61°; C2-N3-C4-C5 170°; N3-C4-C5-C6 -178°; C6-C7-C8-O9 -178°; C7-C8-O9-H37 -179°	24.5

C[C@]1(NC[C@H]2C[C@H](CO)C[C@@H]2C#N)CCC[C@@H]2CC[C@H](C#N)[C@H]2C1:

conformer	shape	ΔE (kJ/mol)
1	C1-C2-N3-C4 -45°; C2-N3-C4-C5 -170°; N3-C4-C5-C6 66°; C6-C7-C8-O9 67°; C7-C8-O9-H37 -177°	0.0
2	C1-C2-N3-C4 62°; C2-N3-C4-C5 -174°; N3-C4-C5-C6 -178°; C6-C7-C8-O9 60°; C7-C8-O9-H37 180°	0.2
3	C1-C2-N3-C4 74°; C2-N3-C4-C5 -162°; N3-C4-C5-C6 -57°; C6-C7-C8-O9 61°; C7-C8-O9-H37 69°	1.4
4	C1-C2-N3-C4 -53°; C2-N3-C4-C5 -170°; N3-C4-C5-C6 -176°; C6-C7-C8-O9 58°; C7-C8-O9-H37 67°	1.9

C[C@]1(NC[C@H]2C[C@@H](CO)C[C@@H]2C#N)CCC[C@@H]2CC[C@H](C#N)[C@H]2C1:

conformer	shape	ΔE (kJ/mol)
1	C1-C2-N3-C4 -45°; C2-N3-C4-C5 -156°; N3-C4-C5-C6 -63°; C6-C7-C8-O9 176°; C7-C8-O9-H37 66°	0.0
2	C1-C2-N3-C4 -169°; C2-N3-C4-C5 -153°; N3-C4-C5-C6 -57°; C6-C7-C8-O9 -62°; C7-C8-O9-H37 66°	1.1
3	C1-C2-N3-C4 -46°; C2-N3-C4-C5 -179°; N3-C4-C5-C6 167°; C6-C7-C8-O9 -58°; C7-C8-O9-H37 -67°	3.5
4	C1-C2-N3-C4 -48°; C2-N3-C4-C5 -151°; N3-C4-C5-C6 -57°; C6-C7-C8-O9 -173°; C7-C8-O9-H37 -65°	6.6
5	C1-C2-N3-C4 -169°; C2-N3-C4-C5 -174°; N3-C4-C5-C6 66°; C6-C7-C8-O9 63°; C7-C8-O9-H37 -178°	7.2